**Proton affinities (computed, gas phase, 298.15 K, from a machine-learned potential, ±0.5 kcal/mol)**

OB(O)OCC(F)(F)F

{"ion_formed": "OB(O)[OH+]CC(F)(F)F", "atom": "O", "proton_affinity_kcal_per_mol": 177.1}
{"ion_formed": "OB([OH2+])OCC(F)(F)F", "atom": "O", "proton_affinity_kcal_per_mol": 175.3}

OB(O)OCC1CO1

{"ion_formed": "OB(O)OCC1C[OH+]1", "atom": "O", "proton_affinity_kcal_per_mol": 197.7}
{"ion_formed": "OB(O)[OH+]CC1CO1", "atom": "O", "proton_affinity_kcal_per_mol": 194.9}

OB(O)OCCCl

{"ion_formed": "OB(O)[OH+]CCCl", "atom": "O", "proton_affinity_kcal_per_mol": 189.6}
{"ion_formed": "OB([OH2+])OCCCl", "atom": "O", "proton_affinity_kcal_per_mol": 183.5}

OB(O)OCCF

{"ion_formed": "OB([OH2+])OCCF", "atom": "O", "proton_affinity_kcal_per_mol": 188.6}
{"ion_formed": "OB(O)[OH+]CCF", "atom": "O", "proton_affinity_kcal_per_mol": 188.3}

OB(O)OCCc1ccccc1

{"ion_formed": "OB(O)[OH+]CCc1ccccc1", "atom": "O", "proton_affinity_kcal_per_mol": 197.9}
{"ion_formed": "OB([OH2+])OCCc1ccccc1", "atom": "O", "proton_affinity_kcal_per_mol": 190.5}

OB(O)OCOC(F)(F)F

{"ion_formed": "OB(O)[OH+]COC(F)(F)F", "atom": "O", "proton_affinity_kcal_per_mol": 180.1}
{"ion_formed": "OB([OH2+])OCOC(F)(F)F", "atom": "O", "proton_affinity_kcal_per_mol": 178.5}

OB(O)OCS

{"ion_formed": "OB(O)OC[SH2+]", "atom": "S", "proton_affinity_kcal_per_mol": 189.5}
{"ion_formed": "OB(O)[OH+]CS", "atom": "O", "proton_affinity_kcal_per_mol": 187.0}
{"ion_formed": "OB([OH2+])OCS", "atom": "O", "proton_affinity_kcal_per_mol": 186.0}

OB(O)OCc1ccc(C(F)(F)F)cc1

{"ion_formed": "OB(O)[OH+]Cc1ccc(C(F)(F)F)cc1", "atom": "O", "proton_affinity_kcal_per_mol": 189.8}
{"ion_formed": "OB([OH2+])OCc1ccc(C(F)(F)F)cc1", "atom": "O", "proton_affinity_kcal_per_mol": 183.2}

OB(O)OCc1ccc(Cl)cc1

{"ion_formed": "OB(O)[OH+]Cc1ccc(Cl)cc1", "atom": "O", "proton_affinity_kcal_per_mol": 192.8}
{"ion_formed": "OB([OH2+])OCc1ccc(Cl)cc1", "atom": "O", "proton_affinity_kcal_per_mol": 186.9}

OB(O)OCc1ccc(F)cc1

{"ion_formed": "OB(O)[OH+]Cc1ccc(F)cc1", "atom": "O", "proton_affinity_kcal_per_mol": 193.2}
{"ion_formed": "OB([OH2+])OCc1ccc(F)cc1", "atom": "O", "proton_affinity_kcal_per_mol": 187.0}

OB(O)OCc1ccccc1

{"ion_formed": "OB(O)[OH+]Cc1ccccc1", "atom": "O", "proton_affinity_kcal_per_mol": 195.7}
{"ion_formed": "OB([OH2+])OCc1ccccc1", "atom": "O", "proton_affinity_kcal_per_mol": 190.5}

OB(O)OCc1ccco1

{"ion_formed": "OB(O)[OH+]Cc1ccco1", "atom": "O", "proton_affinity_kcal_per_mol": 194.1}
{"ion_formed": "OB([OH2+])OCc1ccco1", "atom": "O", "proton_affinity_kcal_per_mol": 193.6}